Geometry of C=CCC(=O)Cc1ccco1, C9H10O2 (calculated, gas phase, Å, at the energy minimum)

Rotational constants (GHz): 1.655, 0.851, 0.654

21
C=CCC(=O)Cc1ccco1 C9H10O2
C 2.60 0.40 0.23
C 2.08 0.69 -0.96
C 0.70 1.23 -1.17
C -0.15 0.21 -1.91
O -0.44 0.34 -3.07
C -0.58 -1.03 -1.13
C -1.07 -0.74 0.24
C -0.65 -1.09 1.48
C -1.54 -0.44 2.40
C -2.43 0.24 1.65
O -2.16 0.07 0.32
H 3.60 0.01 0.33
H 2.03 0.56 1.14
H 2.67 0.51 -1.85
H 0.73 2.13 -1.79
H 0.24 1.47 -0.21
H 0.29 -1.68 -1.04
H -1.33 -1.54 -1.73
H 0.19 -1.71 1.71
H -1.52 -0.49 3.48
H -3.27 0.86 1.88